Calculated deprotonation enthalpies (isolated molecules, 298.15 K, machine-learned potential, ±2 kJ/mol)

CSc1cnccc1C(=O)O:

| ion formed | atom | deprotonation enthalpy (kJ/mol) |
| --- | --- | --- |
| CSc1cnccc1C(=O)[O-] | O | 1381.4 |

N#CC[SiH3]:

| ion formed | atom | deprotonation enthalpy (kJ/mol) |
| --- | --- | --- |
| N#C[CH-][SiH3] | C | 1485.1 |

CC(C)CC(=C=O)C(=O)O:

| ion formed | atom | deprotonation enthalpy (kJ/mol) |
| --- | --- | --- |
| CC(C)CC(=C=O)C(=O)[O-] | O | 1413.1 |

COC1(NO)CCCNc2nccnc21:

| ion formed | atom | deprotonation enthalpy (kJ/mol) |
| --- | --- | --- |
| COC1(NO)CCC[N-]c2nccnc21 | N | 1484.3 |
| COC1(N[O-])CCCNc2nccnc21 | O | 1546.8 |
| COC1([N-]O)CCCNc2nccnc21 | N | 1552.5 |